Conformers, calculated (gas phase, atoms numbered as in the SMILES, hydrogens last, ±0.004 eV)

C=CO[C@H](/C=C\OC(C)=O)B(O)O

conformer: shape, relative energy (eV)
1: C1-C2-O3-C4 -1°; C2-O3-C4-C5 -73°; O3-C4-C5-C6 -78°; C5-C6-O7-C8 -176°; C6-O7-C8-C9 180°, 0.000
2: C1-C2-O3-C4 177°; C2-O3-C4-C5 -68°; O3-C4-C5-C6 135°; C5-C6-O7-C8 -180°; C6-O7-C8-C9 -179°, 0.019
3: C1-C2-O3-C4 177°; C2-O3-C4-C5 -67°; O3-C4-C5-C6 138°; C5-C6-O7-C8 -179°; C6-O7-C8-C9 -178°, 0.020
4: C1-C2-O3-C4 -162°; C2-O3-C4-C5 -158°; O3-C4-C5-C6 164°; C5-C6-O7-C8 -172°; C6-O7-C8-C9 -178°, 0.120

C=CO[C@H](/C=C/OC(C)=O)C1CC1

1: C1-C2-O3-C4 -179°; C2-O3-C4-C5 -70°; O3-C4-C5-C6 121°; C5-C6-O7-C8 -180°; C6-O7-C8-C9 -179°, 0.000
2: C1-C2-O3-C4 169°; C2-O3-C4-C5 -77°; O3-C4-C5-C6 -6°; C5-C6-O7-C8 178°; C6-O7-C8-C9 179°, 0.023
3: C1-C2-O3-C4 0°; C2-O3-C4-C5 -156°; O3-C4-C5-C6 -7°; C5-C6-O7-C8 179°; C6-O7-C8-C9 178°, 0.039
4: C1-C2-O3-C4 -10°; C2-O3-C4-C5 -145°; O3-C4-C5-C6 2°; C5-C6-O7-C8 178°; C6-O7-C8-C9 179°, 0.044
5: C1-C2-O3-C4 0°; C2-O3-C4-C5 -143°; O3-C4-C5-C6 2°; C5-C6-O7-C8 178°; C6-O7-C8-C9 180°, 0.056

C=CO[C@H](/C=C\OC(C)=O)C1CC1

1: C1-C2-O3-C4 0°; C2-O3-C4-C5 -77°; O3-C4-C5-C6 130°; C5-C6-O7-C8 178°; C6-O7-C8-C9 178°, 0.000
2: C1-C2-O3-C4 -9°; C2-O3-C4-C5 -144°; O3-C4-C5-C6 129°; C5-C6-O7-C8 -178°; C6-O7-C8-C9 179°, 0.095
3: C1-C2-O3-C4 -160°; C2-O3-C4-C5 -161°; O3-C4-C5-C6 138°; C5-C6-O7-C8 -176°; C6-O7-C8-C9 -179°, 0.098
4: C1-C2-O3-C4 1°; C2-O3-C4-C5 -144°; O3-C4-C5-C6 138°; C5-C6-O7-C8 -176°; C6-O7-C8-C9 180°, 0.112
5: C1-C2-O3-C4 4°; C2-O3-C4-C5 -73°; O3-C4-C5-C6 -16°; C5-C6-O7-C8 168°; C6-O7-C8-C9 179°, 0.125

C=CO[C@H](/C=C/OC(C)=O)C1CCC1

1: C1-C2-O3-C4 7°; C2-O3-C4-C5 -81°; O3-C4-C5-C6 -8°; C5-C6-O7-C8 180°; C6-O7-C8-C9 -179°, 0.000
2: C1-C2-O3-C4 171°; C2-O3-C4-C5 -71°; O3-C4-C5-C6 123°; C5-C6-O7-C8 179°; C6-O7-C8-C9 180°, 0.001
3: C1-C2-O3-C4 170°; C2-O3-C4-C5 -71°; O3-C4-C5-C6 120°; C5-C6-O7-C8 179°; C6-O7-C8-C9 -179°, 0.010
4: C1-C2-O3-C4 1°; C2-O3-C4-C5 -79°; O3-C4-C5-C6 -126°; C5-C6-O7-C8 -178°; C6-O7-C8-C9 -180°, 0.022
5: C1-C2-O3-C4 0°; C2-O3-C4-C5 -156°; O3-C4-C5-C6 127°; C5-C6-O7-C8 -179°; C6-O7-C8-C9 -178°, 0.043